**Deprotonation enthalpies, calculated (gas phase, 298.15 K, machine-learned potential, ±0.5 kcal/mol)**

CC(C)CC(=O)C=[N+]=[N-]:

ion formed	atom	deprotonation enthalpy (kcal/mol)
CC(C)[CH-]C(=O)C=[N+]=[N-]	C	362.4

CCCC(=O)C=[N+]=[N-]:

ion formed	atom	deprotonation enthalpy (kcal/mol)
CC[CH-]C(=O)C=[N+]=[N-]	C	363.0

CN(C)CC(=O)C=[N+]=[N-]:

ion formed	atom	deprotonation enthalpy (kcal/mol)
CN(C)[CH-]C(=O)C=[N+]=[N-]	C	363.3